Proton affinities (calculated, isolated molecules, 298.15 K, ±2 kJ/mol)

Cc1cccc(C(=O)CCN)c1:

ion formed                atom  proton affinity (kJ/mol)
Cc1cccc(C(=O)CC[NH3+])c1  N     959.6

Cc1cccc(C(=O)CCl)c1:

ion formed               atom  proton affinity (kJ/mol)
Cc1cccc(C(=[OH+])CCl)c1  O     863.1

Cc1cccc(C(=O)CF)c1:

ion formed              atom  proton affinity (kJ/mol)
Cc1cccc(C(=[OH+])CF)c1  O     862.3